Geometry and vibrations of C[C@H]1C[C@H](CCc2cnnnc2)[C@@](C(N)=O)(C(F)(F)F)C1, C13H17F3N4O, calculated (isolated molecules, Å, at the energy minimum)

Frequencies (harmonic, cm-1): 16, 30, 35, 54, 66, 90, 102, 126, 152, 173, 187, 208, 231, 252, 255, 272, 328, 338, 346, 353, 369, 370, 393, 424, 441, 459, 509, 548, 567, 592, 594, 617, 658, 674, 717, 747, 771, 788, 811, 831, 845, 864, 926, 938, 943, 958, 967, 978, 984, 1009, 1036, 1048, 1066, 1080, 1093, 1106, 1110, 1127, 1138, 1146, 1180, 1198, 1208, 1215, 1224, 1248, 1264, 1277, 1295, 1333, 1337, 1354, 1369, 1370, 1376, 1390, 1391, 1401, 1410, 1418, 1426, 1484, 1491, 1494, 1499, 1506, 1512, 1573, 1622, 1641, 1750, 3036, 3042, 3044, 3051, 3052, 3066, 3082, 3089, 3099, 3103, 3112, 3115, 3144, 3173, 3174, 3610, 3752
Zero-point energy: 795 kJ/mol
Entropy at 298.15 K (vibrations below 60 cm^-1 counted as 60): 600.3 J/(mol K)
Rotational constants (GHz): 0.475, 0.221, 0.214

38
C[C@H]1C[C@H](CCc2cnnnc2)[C@@](C(N)=O)(C(F)(F)F)C1
C -2.20 -0.85 1.95
C -2.38 0.11 0.78
C -1.20 1.06 0.62
C -0.17 0.25 -0.18
C 0.97 1.08 -0.75
C 1.83 1.75 0.33
C 2.45 0.75 1.26
C 3.45 -0.13 0.86
N 3.98 -1.04 1.67
N 3.55 -1.14 2.92
N 2.61 -0.33 3.38
C 2.08 0.59 2.58
C -1.04 -0.51 -1.22
C -1.13 0.33 -2.51
N -0.35 -0.00 -3.56
O -1.84 1.31 -2.52
C -0.49 -1.91 -1.44
F -0.51 -2.64 -0.32
F 0.79 -1.90 -1.87
F -1.19 -2.59 -2.36
C -2.46 -0.61 -0.58
H -1.29 -1.44 1.84
H -2.14 -0.31 2.89
H -3.03 -1.54 2.01
H -3.30 0.68 0.94
H -0.81 1.40 1.58
H -1.48 1.94 0.03
H 0.26 -0.51 0.48
H 0.57 1.87 -1.40
H 1.62 0.46 -1.37
H 2.61 2.33 -0.15
H 1.22 2.44 0.91
H 3.85 -0.12 -0.15
H 1.32 1.21 3.03
H 0.22 -0.82 -3.59
H -0.43 0.57 -4.38
H -2.77 -1.64 -0.47
H -3.16 -0.10 -1.24